Calculated positions (Å), a relaxed molecule. Atoms in the order of the SMILES, hydrogens last

25
C7H13NO3S
C 1.578 1.413 1.321
N 1.760 0.486 0.218
C 2.118 -0.836 0.708
C 0.618 0.499 -0.680
C 0.877 -0.299 -1.960
O 0.224 -1.573 -1.808
C -0.661 -1.548 -0.795
O -1.340 -2.491 -0.501
C -0.651 -0.181 -0.144
S -2.117 0.780 -0.677
C -3.300 -0.089 0.347
O -1.935 2.128 -0.092
H 0.781 1.110 2.014
H 1.333 2.401 0.936
H 2.508 1.477 1.885
H 1.360 -1.270 1.378
H 3.048 -0.760 1.266
H 2.276 -1.523 -0.121
H 0.416 1.543 -0.914
H 0.452 0.191 -2.834
H 1.936 -0.479 -2.118
H -0.701 -0.253 0.941
H -4.277 0.331 0.127
H -3.266 -1.151 0.109
H -3.036 0.092 1.388

Bonds of each atom but hydrogen, with their lengths:
C1: N2 1.452, H13 1.099, H14 1.088, H15 1.090
N2: C1 1.452, C3 1.455, C4 1.453
C3: N2 1.455, H16 1.101, H17 1.087, H18 1.088
C4: N2 1.453, C5 1.530, C9 1.536, H19 1.089
C5: C4 1.530, O6 1.440, H20 1.088, H21 1.086
O6: C5 1.440, C7 1.345
C7: O6 1.345, O8 1.199, C9 1.514
O8: C7 1.199
C9: C4 1.536, C7 1.514, S10 1.832, H22 1.089
S10: C9 1.832, C11 1.790, O12 1.481
C11: S10 1.790, H23 1.086, H24 1.089, H25 1.089
O12: S10 1.481

Double bonds: C7=O8, S10=O12

SMILES: CN(C)[C@H]1COC(=O)[C@@H]1[S@@](C)=O